# Bond lengths and angles, computed (isolated molecules, atoms numbered as in the SMILES, hydrogens last)

## CC(C)(C)[C@]1(NC(=O)c2c[nH]nn2)CC[C@H]2CCC[C@@H]21

| bond | length (Å) |
| --- | --- |
| C1-C2 | 1.533 |
| C2-C3 | 1.532 |
| C2-C4 | 1.531 |
| C2-C5 | 1.562 |
| C5-N6 | 1.471 |
| N6-C7 | 1.347 |
| C7=O8 | 1.223 |
| C7-C9 | 1.485 |
| C9:C10 | 1.371 |
| C10:N11 | 1.347 |
| N11:N12 | 1.344 |
| N12:N13 | 1.299 |
| C5-C14 | 1.570 |
| C14-C15 | 1.538 |
| C15-C16 | 1.516 |
| C16-C17 | 1.520 |
| C17-C18 | 1.558 |
| C18-C19 | 1.556 |
| C19-C20 | 1.524 |
| C20-C5 | 1.554 |
| N13:C9 | 1.363 |
| C20-C16 | 1.523 |
| C1-H21 | 1.091 |
| C1-H22 | 1.090 |
| C1-H23 | 1.090 |
| C3-H24 | 1.087 |
| C3-H25 | 1.091 |
| C3-H26 | 1.089 |
| C4-H27 | 1.091 |
| C4-H28 | 1.087 |
| C4-H29 | 1.088 |
| N6-H30 | 1.008 |
| C10-H31 | 1.073 |
| N11-H32 | 1.004 |
| C14-H33 | 1.088 |
| C14-H34 | 1.090 |
| C15-H35 | 1.093 |
| C15-H36 | 1.089 |
| C16-H37 | 1.096 |
| C17-H38 | 1.089 |
| C17-H39 | 1.092 |
| C18-H40 | 1.089 |
| C18-H41 | 1.089 |
| C19-H42 | 1.089 |
| C19-H43 | 1.086 |
| C20-H44 | 1.096 |

| angle | value (degrees) |
| --- | --- |
| C1-C2-C3 | 107.8 |
| C1-C2-C4 | 107.6 |
| C1-C2-C5 | 109.6 |
| C3-C2-C4 | 108.5 |
| C3-C2-C5 | 112.2 |
| C4-C2-C5 | 110.9 |
| C2-C5-N6 | 109.0 |
| C2-C5-C14 | 111.7 |
| C2-C5-C20 | 118.0 |
| N6-C5-C14 | 106.1 |
| N6-C5-C20 | 109.6 |
| C14-C5-C20 | 101.7 |
| C5-N6-C7 | 128.0 |
| N6-C7-O8 | 126.7 |

## CC(C)(C)[C@]1(NC(=O)c2c[nH]nn2)CC[C@@H]2CCC[C@@H]21

| bond | length (Å) |
| --- | --- |
| C1-C2 | 1.532 |
| C2-C3 | 1.531 |
| C2-C4 | 1.533 |
| C2-C5 | 1.560 |
| C5-N6 | 1.477 |
| N6-C7 | 1.348 |
| C7=O8 | 1.222 |
| C7-C9 | 1.486 |
| C9:C10 | 1.371 |
| C10:N11 | 1.346 |
| N11:N12 | 1.344 |
| N12:N13 | 1.299 |
| C5-C14 | 1.535 |
| C14-C15 | 1.530 |
| C15-C16 | 1.544 |
| C16-C17 | 1.541 |
| C17-C18 | 1.527 |
| C18-C19 | 1.526 |
| C19-C20 | 1.533 |
| C20-C5 | 1.549 |
| N13:C9 | 1.363 |
| C20-C16 | 1.564 |
| C1-H21 | 1.086 |
| C1-H22 | 1.091 |
| C1-H23 | 1.089 |
| C3-H24 | 1.090 |
| C3-H25 | 1.091 |
| C3-H26 | 1.091 |
| C4-H27 | 1.091 |
| C4-H28 | 1.088 |
| C4-H29 | 1.089 |
| N6-H30 | 1.009 |
| C10-H31 | 1.073 |
| N11-H32 | 1.004 |
| C14-H33 | 1.090 |
| C14-H34 | 1.085 |
| C15-H35 | 1.089 |
| C15-H36 | 1.090 |
| C16-H37 | 1.089 |
| C17-H38 | 1.089 |
| C17-H39 | 1.093 |
| C18-H40 | 1.089 |
| C18-H41 | 1.093 |
| C19-H42 | 1.091 |
| C19-H43 | 1.089 |
| C20-H44 | 1.094 |

| angle | value (degrees) |
| --- | --- |
| C1-C2-C3 | 108.6 |
| C1-C2-C4 | 106.8 |
| C1-C2-C5 | 113.2 |
| C3-C2-C4 | 108.2 |
| C3-C2-C5 | 109.8 |
| C4-C2-C5 | 110.0 |
| C2-C5-N6 | 108.6 |
| C2-C5-C14 | 116.2 |
| C2-C5-C20 | 117.7 |
| N6-C5-C14 | 109.6 |
| N6-C5-C20 | 102.6 |
| C14-C5-C20 | 101.1 |
| C5-N6-C7 | 129.5 |
| N6-C7-O8 | 127.3 |

## C=CCC[C@H](Br)C(=O)O

| bond | length (Å) |
| --- | --- |
| C1=C2 | 1.332 |
| C2-C3 | 1.497 |
| C3-C4 | 1.533 |
| C4-C5 | 1.513 |
| C5-Br6 | 1.954 |
| C5-C7 | 1.511 |
| C7=O8 | 1.202 |
| C7-O9 | 1.343 |
| C1-H10 | 1.080 |
| C1-H11 | 1.083 |
| C2-H12 | 1.086 |
| C3-H13 | 1.092 |
| C3-H14 | 1.091 |
| C4-H15 | 1.089 |
| C4-H16 | 1.090 |
| C5-H17 | 1.085 |
| O9-H18 | 0.966 |

| angle | value (degrees) |
| --- | --- |
| C1-C2-C3 | 124.4 |
| C2-C3-C4 | 112.6 |
| C3-C4-C5 | 111.8 |
| C4-C5-Br6 | 110.3 |
| C4-C5-C7 | 112.9 |
| Br6-C5-C7 | 105.9 |
| C5-C7-O8 | 124.9 |
| C5-C7-O9 | 111.6 |
| O8-C7-O9 | 123.5 |